Calculated heats of reaction (gas phase, 298.15 K, ±0.8 kcal/mol)

reaction,type,heat of reaction (kcal/mol),ΔG (kcal/mol)
CC(=O)c1ccc(N(C)C)cc1 + ClCl → CN(C)c1ccc(C(=O)CCl)cc1 + Cl,chlorination of a saturated carbon,-24.7,-24.0
CC(=O)c1ccc(N(C)C)cc1 + ClCl → CC(=O)c1ccc(N(C)C)cc1Cl + Cl,chlorination of the aromatic ring,-25.6,-24.8
CC(=O)c1ccc(N(C)C)cc1 + CN → CN=C(C)c1ccc(N(C)C)cc1 + O,imine formation with methylamine,1.6,2.9
CC(=O)c1ccc(N(C)C)cc1 + O[N+](=O)[O-] → CC(=O)c1ccc(N(C)C)cc1[N+](=O)[O-] + O,nitration of the aromatic ring with nitric acid,-24.7,-23.1
CC(=O)c1ccc(N(C)C)cc1 + NO → CC(=NO)c1ccc(N(C)C)cc1 + O,oxime formation,-8.6,-7.3
CC(=O)c1ccc(N(C)C)cc1 + C → CC + CN(C)c1ccc(C=O)cc1,exchange of groups with methane,8.3,7.6
CC(=O)c1ccc(N(C)C)cc1 + C → CC=O + Cc1ccc(N(C)C)cc1,exchange of groups with methane,12.7,9.9
CC(=O)c1ccc(N(C)C)cc1 + O[N+](=O)[O-] → CC(=O)c1ccc(N(C)C)c([N+](=O)[O-])c1 + O,nitration of the aromatic ring with nitric acid,-25.1,-23.0
CC(=O)c1ccc(ON=O)cc1 + CO → COC(C)(O)c1ccc(ON=O)cc1,addition of methanol to the carbonyl group,-7.1,6.1
CC(=O)c1ccc(ON=O)cc1 + ClCl → O=NOc1ccc(C(=O)CCl)cc1 + Cl,chlorination of a saturated carbon,-24.0,-23.3
CC(=O)c1ccc(ON=O)cc1 + O → CC(=O)c1ccc(O)cc1 + O=NO,hydrolysis of the nitrite,0.3,-0.5
CC(=O)c1ccc(ON=O)cc1 + [H][H] → CC(O)c1ccc(ON=O)cc1,hydrogenation of the C=O bond,-12.1,-3.3
CC(=O)c1ccc(ON=O)cc1 + CN → CN=C(C)c1ccc(ON=O)cc1 + O,imine formation with methylamine,0.2,1.5
CC(=O)c1ccc(ON=O)cc1 + C → CC=O + Cc1ccc(ON=O)cc1,exchange of groups with methane,10.3,7.3
CC(=O)c1ccc(ON=O)cc1 + O[N+](=O)[O-] → CC(=O)c1ccc(ON=O)cc1[N+](=O)[O-] + O,nitration of the aromatic ring with nitric acid,-22.9,-21.6
CC(=O)c1ccc(ON=O)cc1 + O[N+](=O)[O-] → CC(=O)c1ccc(ON=O)c([N+](=O)[O-])c1 + O,nitration of the aromatic ring with nitric acid,-24.3,-22.9
CC(=O)c1ccc(S(C)(=O)=O)cc1 + NO → CC(=NO)c1ccc(S(C)(=O)=O)cc1 + O,oxime formation,-11.0,-9.5
CC(=O)c1ccc(S(C)(=O)=O)cc1 + ClCl → CC(=O)c1ccc(S(=O)(=O)CCl)cc1 + Cl,chlorination of a saturated carbon,-23.1,-22.3
CC(=O)c1ccc(S(C)(=O)=O)cc1 + CN → CN=C(C)c1ccc(S(C)(=O)=O)cc1 + O,imine formation with methylamine,-0.8,0.3
CC(=O)c1ccc(S(C)(=O)=O)cc1 + CO → COC(C)(O)c1ccc(S(C)(=O)=O)cc1,addition of methanol to the carbonyl group,-8.4,4.9
CC(=O)c1ccc(S(C)(=O)=O)cc1 + ClCl → CC(=O)c1ccc(S(C)(=O)=O)c(Cl)c1 + Cl,chlorination of the aromatic ring,-25.3,-24.4
CC(=O)c1ccc(S(C)(=O)=O)cc1 + [H][H] → CC(O)c1ccc(S(C)(=O)=O)cc1,hydrogenation of the C=O bond,-13.4,-4.7
CC(=O)c1ccc(S(C)(=O)=O)cc1 + O[N+](=O)[O-] → CC(=O)c1ccc(S(C)(=O)=O)cc1[N+](=O)[O-] + O,nitration of the aromatic ring with nitric acid,-22.5,-21.1
CC(=O)c1ccc(S(C)(=O)=O)cc1 + O → CC(O)(O)c1ccc(S(C)(=O)=O)cc1,hydration of the carbonyl group,-4.2,7.7
CC(=O)c1ccc(S)cc1 + ClCl → CC(=O)c1ccc(S)c(Cl)c1 + Cl,chlorination of the aromatic ring,-28.9,-28.1
CC(=O)c1ccc(S)cc1 + ClCl → CC(=O)c1ccc(S)cc1Cl + Cl,chlorination of the aromatic ring,-24.8,-24.0
CC(=O)c1ccc(S)cc1 + C → CC + O=Cc1ccc(S)cc1,exchange of groups with methane,8.8,8.1
CC(=O)c1ccc(S)cc1 + NO → CC(=NO)c1ccc(S)cc1 + O,oxime formation,-9.6,-8.6
CC(=O)c1ccc(S)cc1 + O[N+](=O)[O-] → CC(=O)c1ccc(S)c([N+](=O)[O-])c1 + O,nitration of the aromatic ring with nitric acid,-26.7,-24.7
CC(=O)c1ccc(S)cc1 + ClCl → O=C(CCl)c1ccc(S)cc1 + Cl,chlorination of a saturated carbon,-24.1,-23.4
CC(=O)c1ccc(S)cc1 + [H][H] → CC(O)c1ccc(S)cc1,hydrogenation of the C=O bond,-11.7,-3.2
CC(=O)c1ccc(S)cc1 + O → CC(O)(O)c1ccc(S)cc1,hydration of the carbonyl group,-2.6,9.0
CC(C)(C)c1ccc(-c2ccccc2)cc1 + ClCl → CC(C)(C)c1ccc(-c2cccc(Cl)c2)cc1 + Cl,chlorination of the aromatic ring,-29.6,-29.0
CC(C)(C)c1ccc(-c2ccccc2)cc1 + ClCl → CC(C)(CCl)c1ccc(-c2ccccc2)cc1 + Cl,chlorination of a saturated carbon,-28.6,-27.9
CC(C)(C)c1ccc(-c2ccccc2)cc1 + O[N+](=O)[O-] → CC(C)(C)c1ccc(-c2ccccc2)c([N+](=O)[O-])c1 + O,nitration of the aromatic ring with nitric acid,-26.9,-25.5
CC(C)(C)c1ccc(-c2ccccc2)cc1 + C → CC + CC(C)c1ccc(-c2ccccc2)cc1,exchange of groups with methane,3.8,2.1
CC(C)(C)c1ccc(-c2ccccc2)cc1 + ClCl → CC(C)(C)c1ccc(-c2ccc(Cl)cc2)cc1 + Cl,chlorination of the aromatic ring,-29.5,-28.9
CC(C)(C)c1ccc(-c2ccccc2)cc1 + O[N+](=O)[O-] → CC(C)(C)c1ccc(-c2ccc([N+](=O)[O-])cc2)cc1 + O,nitration of the aromatic ring with nitric acid,-31.0,-29.5
CC(C)(C)c1ccc(Br)cc1 + ClCl → CC(C)(C)c1ccc(Br)c(Cl)c1 + Cl,chlorination of the aromatic ring,-27.6,-26.9
CC(C)(C)c1ccc(Br)cc1 + ClCl → CC(C)(CCl)c1ccc(Br)cc1 + Cl,chlorination of a saturated carbon,-28.3,-27.6
CC(C)(C)c1ccc(Br)cc1 + ClCl → CC(C)(C)c1ccc(Br)cc1Cl + Cl,chlorination of the aromatic ring,-25.4,-24.5
CC(C)(C)c1ccc(Br)cc1 + O[N+](=O)[O-] → CC(C)(C)c1ccc(Br)c([N+](=O)[O-])c1 + O,nitration of the aromatic ring with nitric acid,-24.2,-22.7
CC(C)(C)c1ccc(Br)cc1 + O[N+](=O)[O-] → CC(C)(C)c1ccc(Br)cc1[N+](=O)[O-] + O,nitration of the aromatic ring with nitric acid,-22.4,-20.8
CC(C)(C)c1ccc(Br)cc1 + C → CC + CC(C)c1ccc(Br)cc1,exchange of groups with methane,3.8,2.2
CC(C)(C)c1ccc(Br)cc1 + C → CC(C)C + Cc1ccc(Br)cc1,exchange of groups with methane,3.1,0.3
CC(C)(C)c1ccc(Br)cc1 + Cl → CC(C)(C)c1ccc(Cl)cc1 + Br,exchange of bromine for chlorine,1.1,1.1
CC(C)(C)c1ccc(C(F)(F)F)cc1 + ClCl → CC(C)(C)c1ccc(C(F)(F)F)c(Cl)c1 + Cl,chlorination of the aromatic ring,-26.5,-25.7
CC(C)(C)c1ccc(C(F)(F)F)cc1 + O[N+](=O)[O-] → CC(C)(C)c1ccc(C(F)(F)F)c([N+](=O)[O-])c1 + O,nitration of the aromatic ring with nitric acid,-22.9,-21.1
CC(C)(C)c1ccc(C(F)(F)F)cc1 + ClCl → CC(C)(C)c1ccc(C(F)(F)F)cc1Cl + Cl,chlorination of the aromatic ring,-25.1,-24.1
CC(C)(C)c1ccc(C(F)(F)F)cc1 + O[N+](=O)[O-] → CC(C)(C)c1ccc(C(F)(F)F)cc1[N+](=O)[O-] + O,nitration of the aromatic ring with nitric acid,-21.9,-20.2
CC(C)(C)c1ccc(C(F)(F)F)cc1 + C → Cc1ccc(C(C)(C)C)cc1 + FC(F)F,exchange of groups with methane,6.0,3.6
CC(C)(C)c1ccc(C(F)(F)F)cc1 + ClCl → CC(C)(CCl)c1ccc(C(F)(F)F)cc1 + Cl,chlorination of a saturated carbon,-28.2,-27.3
CC(C)(C)c1ccc(C(N)=O)cc1 + ClCl → CC(C)(CCl)c1ccc(C(N)=O)cc1 + Cl,chlorination of a saturated carbon,-28.4,-27.6
CC(C)(C)c1ccc(C(N)=O)cc1 + O → CC(C)(C)c1ccc(C(=O)O)cc1 + N,hydrolysis of the C(=O)-N bond,-0.4,-0.2
CC(C)(C)c1ccc(C(N)=O)cc1 + ClCl → CC(C)(C)c1ccc(C(N)=O)c(Cl)c1 + Cl,chlorination of the aromatic ring,-27.5,-26.8
CC(C)(C)c1ccc(C(N)=O)cc1 + ClCl → CC(C)(C)c1ccc(C(N)=O)cc1Cl + Cl,chlorination of the aromatic ring,-25.7,-24.8
CC(C)(C)c1ccc(C(N)=O)cc1 + C → Cc1ccc(C(C)(C)C)cc1 + NC=O,exchange of groups with methane,8.6,5.4
CC(C)(C)c1ccc(C(N)=O)cc1 + O[N+](=O)[O-] → CC(C)(C)c1ccc(C(N)=O)c([N+](=O)[O-])c1 + O,nitration of the aromatic ring with nitric acid,-25.2,-23.6
CC(C)(C)c1ccc(C(N)=O)cc1 + O[N+](=O)[O-] → CC(C)(C)c1ccc(C(N)=O)cc1[N+](=O)[O-] + O,nitration of the aromatic ring with nitric acid,-23.2,-21.6
CC(C)(C)c1ccc(C(N)=O)cc1 + C → CC(C)C + Cc1ccc(C(N)=O)cc1,exchange of groups with methane,3.0,0.1